## Acidities, computed (isolated molecules, 298.15 K, ±0.5 kcal/mol)

### CSCNC(=O)CC(C)C

ion formed           atom  deprotonation enthalpy (kcal/mol)
CSC[N-]C(=O)CC(C)C   N     352.5
CSCNC(=O)[CH-]C(C)C  C     368.0

### CSCNC(=O)CC(N)=O

ion formed            atom  deprotonation enthalpy (kcal/mol)
CSC[N-]C(=O)CC(N)=O   N     341.9
CSCNC(=O)[CH-]C(N)=O  C     343.9
CSCNC(=O)CC([NH-])=O  N     344.7

### CSCNC(=O)CC1CC1

ion formed           atom  deprotonation enthalpy (kcal/mol)
CSC[N-]C(=O)CC1CC1   N     352.3
CSCNC(=O)[CH-]C1CC1  C     367.6

### CSCNC(=O)CC=O

ion formed         atom  deprotonation enthalpy (kcal/mol)
CSCNC(=O)[CH-]C=O  C     332.5
CSC[N-]C(=O)CC=O   N     345.3

### CSCNC(=O)CCc1ccccc1

ion formed               atom  deprotonation enthalpy (kcal/mol)
CSC[N-]C(=O)CCc1ccccc1   N     351.5
CSCNC(=O)[CH-]Cc1ccccc1  C     364.9

### CSCNC(=O)CO

ion formed       atom  deprotonation enthalpy (kcal/mol)
CSC[N-]C(=O)CO   N     344.6
CSCNC(=O)C[O-]   O     355.8
CSCNC(=O)[CH-]O  C     367.9